Relaxed molecules: calculated positions (nm); atoms in the order of the SMILES, hydrogens last

21
C8H10BrNO
C 0.3062 0.3329 0.1249
C 0.2571 0.2292 0.0273
O 0.3102 0.2094 -0.0800
N 0.1457 0.1594 0.0676
C 0.0854 0.0630 -0.0118
C -0.0235 -0.0067 0.0247
C -0.0832 -0.1064 -0.0605
C -0.1925 -0.1783 -0.0277
C -0.2505 -0.2779 -0.1150
C -0.3588 -0.3485 -0.0813
Br -0.4344 -0.4780 -0.1945
H 0.2687 0.3177 0.2259
H 0.4148 0.3312 0.1255
H 0.2744 0.4311 0.0899
H 0.1062 0.1795 0.1578
H 0.1349 0.0487 -0.1068
H -0.0696 0.0114 0.1213
H -0.0362 -0.1236 -0.1568
H -0.2402 -0.1617 0.0684
H -0.2033 -0.2948 -0.2110
H -0.4112 -0.3373 0.0123

SMILES: CC(=O)N/C=C/C=C/C=C/Br

---

21
C5H7F3O4S2
C -0.1790 0.1624 0.0261
S -0.1833 0.1511 -0.1498
O -0.3199 0.1540 -0.1927
O -0.0884 0.2438 -0.2037
C -0.1247 -0.0142 -0.1852
S 0.0429 -0.0455 -0.1299
C 0.0033 -0.1325 0.0192
O -0.1083 -0.1544 0.0591
C 0.1242 -0.1847 0.0948
O 0.2458 -0.1250 0.0509
C 0.2895 -0.0233 0.1277
F 0.3274 -0.0651 0.2486
F 0.3924 0.0322 0.0680
F 0.1951 0.0695 0.1471
H -0.2388 0.0823 0.0686
H -0.2219 0.2596 0.0493
H -0.0757 0.1578 0.0599
H -0.1276 -0.0209 -0.2938
H -0.1930 -0.0860 -0.1403
H 0.1326 -0.2913 0.0749
H 0.1076 -0.1698 0.2013

SMILES: CS(=O)(=O)CSC(=O)COC(F)(F)F

---

25
C10H10F3NO
C -0.1215 0.0778 0.3690
C -0.0846 0.0659 0.2238
C 0.0177 0.1439 0.1699
C 0.0540 0.1317 0.0363
C -0.0109 0.0405 -0.0463
C 0.0273 0.0273 -0.1915
C 0.0705 -0.1115 -0.2356
C 0.2056 -0.1503 -0.1819
F 0.2451 -0.2673 -0.2335
F 0.2070 -0.1633 -0.0490
F 0.2995 -0.0596 -0.2135
N -0.0925 0.0769 -0.2691
O -0.1472 -0.0078 -0.3350
C -0.1140 -0.0367 0.0065
C -0.1501 -0.0241 0.1401
H -0.1206 0.1818 0.4012
H -0.2206 0.0370 0.3876
H -0.0506 0.0233 0.4313
H 0.0694 0.2150 0.2330
H 0.1337 0.1930 -0.0036
H 0.1046 0.1009 -0.2143
H 0.0771 -0.1156 -0.3442
H -0.0008 -0.1874 -0.2041
H -0.1674 -0.1067 -0.0566
H -0.2307 -0.0846 0.1795

SMILES: Cc1ccc([C@@H](CC(F)(F)F)N=O)cc1

---

19
C6H10O3
C -0.0281 -0.1816 -0.0801
C 0.0435 -0.1341 0.0220
C 0.0072 -0.1546 0.1658
C 0.1679 -0.0548 -0.0046
O 0.1573 0.0816 0.0373
O 0.0690 0.1449 -0.0575
C -0.0517 0.1746 -0.0009
C -0.1371 0.2395 -0.1061
O -0.0823 0.1518 0.1122
H -0.1178 -0.2397 -0.0637
H 0.0022 -0.1638 -0.1824
H -0.0036 -0.0584 0.2155
H -0.0862 -0.2097 0.1752
H 0.0858 -0.2103 0.2171
H 0.1958 -0.0579 -0.1099
H 0.2513 -0.0906 0.0560
H -0.1634 0.1655 -0.1815
H -0.0829 0.3199 -0.1551
H -0.2271 0.2775 -0.0591

SMILES: C=C(C)COOC(C)=O

---

23
C10H10N2O
C -0.2831 -0.0254 -0.0206
C -0.1992 -0.0061 -0.1465
C -0.0754 0.0746 -0.1199
N -0.0682 0.1876 -0.1798
O 0.0500 0.2572 -0.1502
C 0.0264 0.0205 -0.0264
C 0.0724 0.0959 0.0819
C 0.1634 0.0419 0.1713
C 0.2106 -0.0882 0.1526
C 0.3049 -0.1441 0.2450
N 0.3810 -0.1893 0.3197
C 0.1657 -0.1641 0.0445
C 0.0734 -0.1098 -0.0436
H -0.3715 -0.0851 -0.0422
H -0.3158 0.0708 0.0187
H -0.2263 -0.0762 0.0572
H -0.2563 0.0453 -0.2237
H -0.1705 -0.1036 -0.1866
H 0.0416 0.3348 -0.2059
H 0.0366 0.1967 0.0955
H 0.1984 0.0998 0.2556
H 0.2029 -0.2644 0.0304
H 0.0386 -0.1691 -0.1270

SMILES: CC/C(=N/O)c1ccc(C#N)cc1

---

17
C4H8ClNO3
O -0.1082 0.0491 -0.2462
N -0.1291 -0.0435 -0.1691
O -0.2356 -0.1019 -0.1567
C -0.0150 -0.0883 -0.0837
C 0.0479 0.0304 -0.0127
C -0.0522 0.0998 0.0784
O -0.0914 0.0071 0.1785
C 0.1675 -0.0153 0.0693
Cl 0.2977 -0.0803 -0.0343
H 0.0560 -0.1355 -0.1511
H -0.0562 -0.1604 -0.0140
H 0.0814 0.1022 -0.0875
H -0.0053 0.1879 0.1232
H -0.1381 0.1334 0.0198
H -0.1698 0.0402 0.2226
H 0.2102 0.0683 0.1240
H 0.1402 -0.0934 0.1396

SMILES: O=[N+]([O-])C[C@@H](CO)CCl

---

26
C8H14O3S
C -0.1323 0.0673 0.4891
C -0.0929 0.1474 0.3690
O -0.1482 0.2465 0.3290
O 0.0140 0.0923 0.3069
C 0.0547 0.1591 0.1880
S -0.0523 0.1228 0.0482
C 0.0363 -0.0169 -0.0191
O 0.1411 -0.0567 0.0249
C -0.0349 -0.0802 -0.1363
C 0.0606 -0.1178 -0.2495
C -0.0141 -0.1974 -0.3557
C 0.1245 0.0066 -0.3097
H -0.1951 0.1277 0.5536
H -0.1884 -0.0198 0.4556
H -0.0444 0.0320 0.5422
H 0.1534 0.1208 0.1645
H 0.0538 0.2665 0.2028
H -0.0844 -0.1695 -0.0974
H -0.1131 -0.0131 -0.1727
H 0.1391 -0.1802 -0.2066
H -0.0572 -0.2885 -0.3142
H 0.0529 -0.2255 -0.4370
H -0.0951 -0.1380 -0.3984
H 0.1936 -0.0203 -0.3895
H 0.1801 0.0632 -0.2350
H 0.0482 0.0722 -0.3522

SMILES: CC(=O)OCSC(=O)CC(C)C

---

29
C12H16O
C -0.0856 0.2153 -0.3975
C 0.0525 0.1531 -0.3835
C 0.0752 0.0908 -0.2478
O 0.0680 0.1938 -0.1502
C 0.0855 0.1551 -0.0216
C 0.1099 0.0323 0.0247
C 0.1257 0.0052 0.1714
C 0.0228 -0.0918 0.2249
C 0.0612 -0.2033 0.2989
C -0.0336 -0.2920 0.3490
C -0.1687 -0.2701 0.3254
C -0.2083 -0.1590 0.2515
C -0.1132 -0.0709 0.2014
H -0.1635 0.1405 -0.3825
H -0.0993 0.2586 -0.4965
H -0.1000 0.2939 -0.3237
H 0.0664 0.0750 -0.4586
H 0.1298 0.2281 -0.4009
H 0.1733 0.0428 -0.2423
H -0.0012 0.0154 -0.2262
H 0.0776 0.2401 0.0450
H 0.1169 -0.0524 -0.0421
H 0.1189 0.0995 0.2262
H 0.2251 -0.0355 0.1916
H 0.1664 -0.2208 0.3178
H -0.0019 -0.3782 0.4062
H -0.2427 -0.3388 0.3639
H -0.3132 -0.1412 0.2325
H -0.1442 0.0147 0.1429

SMILES: CCCO/C=C/Cc1ccccc1